**Enthalpies of isomers, computed (gas phase, 298.15 K)**

**C9H11NO2 (±0.2 kcal/mol)**

isomer	ΔH relative to the lowest isomer listed (kcal/mol)
C#C[C@H]1CCC(=O)[C@H](C(N)=O)C1	0.0
C#C[C@H]1CCC(=O)[C@@H](C(N)=O)C1	0.7

**C2H6FN (±0.2 kcal/mol)**

isomer	ΔH relative to the lowest isomer listed (kcal/mol)
C[C@H](N)F	0.0
NCCF	12.1
CNCF	12.2

**C9H9F3O2 (±0.2 kcal/mol)**

isomer	ΔH relative to the lowest isomer listed (kcal/mol)
C=CO[C@H](C#CC)/C=C\OC(F)(F)F	0.0
C=CO[C@H](C#CC)/C=C/OC(F)(F)F	0.0

**C6H13O3P (±0.5 kcal/mol)**

isomer	ΔH relative to the lowest isomer listed (kcal/mol)
CC(C)(C)/C=C/P(=O)(O)O	0.0
CP(C)(=O)CC(=O)CCO	33.9
COCC(=O)CP(C)(C)=O	49.7
COCOC(=O)CP(C)C	72.2